Conformers of CCO[C@H]1CC[C@@H](C(N)=O)C[C@](C#N)(OC(N)=O)S1 (calculated, isolated molecules, atoms numbered as in the SMILES, hydrogens last, machine-learned potential, ±0.004 eV)

conformer	shape	energy above the lowest (eV)
1	C1-C2-O3-C4 -177°; C2-O3-C4-C5 153°; C6-C7-C8-N9 -154°; C7-C8-N9-H31 -3°; C11-C12-O15-C16 -54°; hydrogen bond N9-H···O18 2.06 Å	0.000
2	C1-C2-O3-C4 177°; C2-O3-C4-C5 162°; C6-C7-C8-N9 171°; C7-C8-N9-H31 -179°; C11-C12-O15-C16 64°; hydrogen bond N9-H···O18 2.07 Å	0.004
3	C1-C2-O3-C4 179°; C2-O3-C4-C5 164°; C6-C7-C8-N9 156°; C7-C8-N9-H31 -26°; C11-C12-O15-C16 70°; hydrogen bond N9-H···O18 2.23 Å	0.109
4	C1-C2-O3-C4 -76°; C2-O3-C4-C5 158°; C6-C7-C8-N9 -169°; C7-C8-N9-H31 -173°; C11-C12-O15-C16 48°; hydrogen bond N9-H···O18 2.15 Å	0.117